# Calculated conformers (gas phase, atoms numbered as in the SMILES, hydrogens last, ±0.004 eV)

## CC(=O)C[C@@H](O)Cc1ccc(N)cc1

| conformer | shape | ΔE (eV) |
| --- | --- | --- |
| 1 | C1-C2-C4-C5 172°; C2-C4-C5-O6 62°; C4-C5-O6-H21 -62°; C4-C5-C7-C8 62°; C5-C7-C8-C9 73°; hydrogen bond O6-H···O3 2.07 Å | 0.000 |
| 2 | C1-C2-C4-C5 172°; C2-C4-C5-O6 62°; C4-C5-O6-H21 -62°; C4-C5-C7-C8 64°; C5-C7-C8-C9 75°; hydrogen bond O6-H···O3 2.08 Å | 0.007 |
| 3 | C1-C2-C4-C5 -160°; C2-C4-C5-O6 -64°; C4-C5-O6-H21 58°; C4-C5-C7-C8 53°; C5-C7-C8-C9 73°; hydrogen bond O6-H···O3 2.09 Å | 0.017 |
| 4 | C1-C2-C4-C5 172°; C2-C4-C5-O6 61°; C4-C5-O6-H21 -64°; C4-C5-C7-C8 171°; C5-C7-C8-C9 -99°; hydrogen bond O6-H···O3 2.07 Å | 0.054 |
| 5 | C1-C2-C4-C5 176°; C2-C4-C5-O6 167°; C4-C5-O6-H21 176°; C4-C5-C7-C8 180°; C5-C7-C8-C9 96° | 0.066 |

## CC(=O)C[C@@H](O)Cc1ccc([N+](=O)[O-])cc1

| conformer | shape | ΔE (eV) |
| --- | --- | --- |
| 1 | C1-C2-C4-C5 173°; C2-C4-C5-O6 61°; C4-C5-O6-H23 -62°; C4-C5-C7-C8 -55°; C5-C7-C8-C9 108°; hydrogen bond O6-H···O3 2.06 Å | 0.000 |
| 2 | C1-C2-C4-C5 171°; C2-C4-C5-O6 61°; C4-C5-O6-H23 -63°; C4-C5-C7-C8 172°; C5-C7-C8-C9 -101°; hydrogen bond O6-H···O3 2.06 Å | 0.012 |
| 3 | C1-C2-C4-C5 -162°; C2-C4-C5-O6 -64°; C4-C5-O6-H23 58°; C4-C5-C7-C8 54°; C5-C7-C8-C9 74°; hydrogen bond O6-H···O3 2.10 Å | 0.026 |
| 4 | C1-C2-C4-C5 -161°; C2-C4-C5-O6 -64°; C4-C5-O6-H23 58°; C4-C5-C7-C8 53°; C5-C7-C8-C9 73°; hydrogen bond O6-H···O3 2.08 Å | 0.026 |
| 5 | C1-C2-C4-C5 177°; C2-C4-C5-O6 167°; C4-C5-O6-H23 -177°; C4-C5-C7-C8 177°; C5-C7-C8-C9 -79° | 0.072 |

## CC(=O)C[C@@H](O)S(C)(=O)=O

| conformer | shape | ΔE (eV) |
| --- | --- | --- |
| 1 | C1-C2-C4-C5 -134°; C2-C4-C5-O6 -49°; C4-C5-O6-H17 29°; C4-C5-S7-C8 -170°; hydrogen bond O6-H···O3 1.83 Å | 0.000 |
| 2 | C1-C2-C4-C5 -147°; C2-C4-C5-O6 -58°; C4-C5-O6-H17 40°; C4-C5-S7-C8 -123°; hydrogen bond O6-H···O3 1.87 Å | 0.080 |
| 3 | C1-C2-C4-C5 173°; C2-C4-C5-O6 61°; C4-C5-O6-H17 -61°; C4-C5-S7-C8 -173°; hydrogen bond O6-H···O3 2.04 Å | 0.091 |
| 4 | C1-C2-C4-C5 162°; C2-C4-C5-O6 174°; C4-C5-O6-H17 147°; C4-C5-S7-C8 106°; hydrogen bond O6-H···O10 2.02 Å | 0.105 |
| 5 | C1-C2-C4-C5 -65°; C2-C4-C5-O6 -173°; C4-C5-O6-H17 170°; C4-C5-S7-C8 -46°; hydrogen bond O6-H···O9 2.27 Å | 0.144 |

## CC(=O)C[C@@H](O)[SiH3]

| conformer | shape | ΔE (eV) |
| --- | --- | --- |
| 1 | C1-C2-C4-C5 178°; C2-C4-C5-O6 61°; C4-C5-O6-H14 -65°; hydrogen bond O6-H···O3 2.12 Å | 0.000 |
| 2 | C1-C2-C4-C5 -170°; C2-C4-C5-O6 -61°; C4-C5-O6-H14 62°; hydrogen bond O6-H···O3 2.09 Å | 0.058 |
| 3 | C1-C2-C4-C5 -163°; C2-C4-C5-O6 -176°; C4-C5-O6-H14 163° | 0.105 |
| 4 | C1-C2-C4-C5 51°; C2-C4-C5-O6 49°; C4-C5-O6-H14 59° | 0.153 |

## CC(=O)C[C@@H](O)c1ccc(C)cc1

| conformer | shape | ΔE (eV) |
| --- | --- | --- |
| 1 | C1-C2-C4-C5 172°; C2-C4-C5-O6 62°; C4-C5-O6-H20 -63°; C4-C5-C7-C8 80°; hydrogen bond O6-H···O3 2.07 Å | 0.000 |
| 2 | C1-C2-C4-C5 -116°; C2-C4-C5-O6 -66°; C4-C5-O6-H20 36°; C4-C5-C7-C8 -107°; hydrogen bond O6-H···O3 1.98 Å | 0.029 |
| 3 | C1-C2-C4-C5 -115°; C2-C4-C5-O6 -65°; C4-C5-O6-H20 36°; C4-C5-C7-C8 71°; hydrogen bond O6-H···O3 1.98 Å | 0.031 |
| 4 | C1-C2-C4-C5 112°; C2-C4-C5-O6 177°; C4-C5-O6-H20 176°; C4-C5-C7-C8 100° | 0.076 |
| 5 | C1-C2-C4-C5 135°; C2-C4-C5-O6 173°; C4-C5-O6-H20 177°; C4-C5-C7-C8 -78° | 0.081 |

## CC(=O)CC[C@@H](O)CF

| conformer | shape | ΔE (eV) |
| --- | --- | --- |
| 1 | C1-C2-C4-C5 -171°; C2-C4-C5-C6 71°; C4-C5-C6-O7 60°; C5-C6-O7-H18 175°; C5-C6-C8-F9 -177° | 0.000 |
| 2 | C1-C2-C4-C5 175°; C2-C4-C5-C6 177°; C4-C5-C6-O7 58°; C5-C6-O7-H18 174°; C5-C6-C8-F9 -179° | 0.027 |
| 3 | C1-C2-C4-C5 178°; C2-C4-C5-C6 -87°; C4-C5-C6-O7 -59°; C5-C6-O7-H18 177°; C5-C6-C8-F9 179° | 0.033 |
| 4 | C1-C2-C4-C5 174°; C2-C4-C5-C6 -82°; C4-C5-C6-O7 49°; C5-C6-O7-H18 46°; C5-C6-C8-F9 -59°; hydrogen bond O7-H···O3 2.17 Å | 0.037 |
| 5 | C1-C2-C4-C5 166°; C2-C4-C5-C6 85°; C4-C5-C6-O7 -46°; C5-C6-O7-H18 -31°; C5-C6-C8-F9 64°; hydrogen bond O7-H···O3 1.94 Å | 0.037 |